Electron affinities of radicals (computed, isolated molecules, 298.15 K, ±1.9 kJ/mol)

| radical | anion | electron affinity (kJ/mol) |
| --- | --- | --- |
| O=C1C[C](Cl)C(=O)O1 | O=C1C[C-](Cl)C(=O)O1 | 260.3 |
| N[C](O)C(=O)O | N[C-](O)C(=O)O | 85.5 |
| [CH2]C(=O)COC[N+](=O)[O-] | [CH2-]C(=O)COC[N+](=O)[O-] | 246.1 |
| CC(=O)[CH]OC[N+](=O)[O-] | CC(=O)[CH-]OC[N+](=O)[O-] | 210.5 |
| C=C([O])C[N+](=O)[O-] | C=C([O-])C[N+](=O)[O-] | 245.4 |
| CON(SC)C([O])=O | CON(SC)C(=O)[O-] | 353.0 |
| [NH]CCC(N)CBr | [NH-]CCC(N)CBr | 128.1 |
| [NH]C(CBr)CCN | [NH-]C(CBr)CCN | 136.4 |
| COC1CCCC1[O] | COC1CCCC1[O-] | 190.8 |